Distorted molecules: calculated forces (eV/Å, ±0.009) and positions (Å); atoms in the order of the SMILES, hydrogens last

O=C(CCF)C(=O)COc1ccccc1

Energy above the relaxed shape: 2.916 eV

atom,Fx (eV/Å),Fy (eV/Å),Fz (eV/Å),x (Å),y (Å),z (Å)
O1,0.037,-0.012,-0.018,-1.559,0.891,3.172
C2,-0.040,0.023,0.023,-0.484,0.584,2.709
C3,-0.025,0.008,0.006,0.825,1.191,3.145
C4,0.007,-0.007,-0.011,1.605,1.726,1.961
F5,-0.005,0.004,0.000,0.763,2.533,1.198
C6,0.029,-0.010,0.001,-0.429,-0.499,1.630
O7,-0.008,0.005,-0.018,0.571,-1.157,1.477
C8,0.065,0.113,-0.034,-1.705,-0.697,0.835
O9,0.086,-0.732,-0.769,-1.534,-1.576,-0.238
C10,-0.015,5.600,4.359,-0.813,-1.124,-1.310
C11,0.014,1.138,0.879,-0.271,0.152,-1.416
C12,0.081,0.177,-0.017,0.432,0.499,-2.570
C13,0.912,0.842,-1.198,0.597,-0.408,-3.604
C14,4.339,3.091,-6.373,0.050,-1.684,-3.484
C15,-6.723,-13.642,3.049,-0.522,-1.748,-2.379
H16,0.007,-0.006,0.006,1.426,0.419,3.630
H17,0.003,-0.015,-0.012,0.600,1.978,3.861
H18,-0.003,0.003,0.006,1.960,0.926,1.317
H19,0.011,0.009,0.004,2.442,2.338,2.289
H20,0.009,-0.020,-0.051,-2.448,-1.141,1.497
H21,0.004,-0.011,0.000,-2.093,0.277,0.524
H22,0.079,0.203,-0.012,-0.371,0.886,-0.629
H23,-0.017,-0.043,-0.003,0.852,1.493,-2.645
H24,0.068,0.175,-0.002,1.145,-0.129,-4.493
H25,-0.280,-0.183,0.429,0.170,-2.403,-4.281
H26,1.367,3.293,-0.242,-1.081,-3.029,-2.234

Bond to hydrogen, length, relaxed length, force on H away from its neighbour:
C3–H16 1.092 1.092 0.011
C3–H17 1.087 1.087 -0.019
C4–H18 1.087 1.087 -0.007
C4–H19 1.088 1.088 0.015
C8–H20 1.090 1.090 -0.029
C8–H21 1.094 1.094 -0.011
C11–H22 1.081 1.081 0.122
C12–H23 1.082 1.082 -0.046
C13–H24 1.081 1.081 0.081
C14–H25 1.080 1.080 -0.226
C15–H26 1.405 1.080 -3.571

O=C[C@H](Br)/C=C\B(O)O

Energy above the relaxed shape: 0.198 eV

atom,Fx (eV/Å),Fy (eV/Å),Fz (eV/Å),x (Å),y (Å),z (Å)
O1,0.743,-0.367,0.064,-0.877,0.602,2.132
C2,-0.732,-0.270,-0.818,0.174,-0.010,2.128
C3,-1.272,1.051,1.863,0.522,-0.965,0.915
Br4,0.441,-0.649,0.155,1.559,-2.390,1.606
C5,2.710,-0.557,0.349,1.228,-0.151,-0.067
C6,-0.376,0.973,-1.662,0.683,0.476,-1.081
B7,-0.872,0.101,-0.515,-0.827,0.516,-1.450
O8,0.142,-0.078,0.865,-1.141,0.609,-2.796
O9,0.135,-0.019,-0.687,-1.851,0.486,-0.544
H10,-0.070,-0.163,-0.275,0.916,0.113,2.940
H11,-0.105,-0.076,0.089,-0.409,-1.363,0.529
H12,-0.785,0.219,-0.214,2.329,-0.154,0.091
H13,-0.119,-0.175,0.448,1.341,0.995,-1.790
H14,0.075,-0.009,0.015,-2.093,0.658,-2.919
H15,0.087,0.019,0.324,-1.600,0.558,0.380

Bond to hydrogen, length, relaxed length, force on H away from its neighbour:
C2–H10 1.107 1.099 -0.267
C3–H11 1.084 1.087 0.086
C5–H12 1.112 1.084 -0.808
C6–H13 1.098 1.086 -0.443
O8–H14 0.961 0.960 -0.077
O9–H15 0.960 0.967 0.336

C#CCC[C@H](O)NC(C)=O

Energy above the relaxed shape: 7.522 eV

atom,Fx (eV/Å),Fy (eV/Å),Fz (eV/Å),x (Å),y (Å),z (Å)
C1,2.867,-0.305,-7.917,2.613,0.320,-1.446
C2,-3.510,3.706,14.729,2.287,0.470,-0.410
C3,0.761,3.954,1.300,1.979,0.873,0.952
C4,-2.743,-4.572,6.299,1.018,0.013,1.576
C5,8.831,-5.201,-0.076,-0.632,0.111,1.281
O6,-4.604,3.405,-4.359,-1.070,-0.950,2.196
N7,-14.911,1.211,12.765,-0.539,-0.361,-0.271
C8,-0.947,1.478,-7.719,-1.822,-0.279,-0.557
C9,4.321,-0.500,2.714,-1.918,-0.354,-2.297
O10,2.471,-1.227,0.287,-2.854,0.020,0.068
H11,1.266,-2.787,-6.951,2.712,-0.101,-2.271
H12,1.703,-1.234,-0.796,1.378,1.886,1.017
H13,-1.687,-0.615,-1.882,2.912,1.058,1.666
H14,0.317,0.670,-3.349,0.992,0.048,2.851
H15,-1.269,2.412,-0.740,1.367,-1.147,1.581
H16,-1.069,1.505,-0.192,-1.010,1.060,1.464
H17,2.383,-1.905,2.514,-2.064,-0.736,1.733
H18,11.216,0.237,-6.641,0.217,-0.339,-0.639
H19,-2.305,-2.893,-0.876,-2.409,-1.229,-2.342
H20,-2.141,1.110,1.622,-0.883,-0.604,-2.867
H21,-0.947,1.554,-0.729,-2.437,0.457,-2.668

Bond to hydrogen, length, relaxed length, force on H away from its neighbour:
C1–H11 0.931 1.063 7.551
C3–H12 1.180 1.091 -1.971
C3–H13 1.189 1.089 -2.549
C4–H14 1.276 1.088 -3.335
C4–H15 1.211 1.090 -2.678
C5–H16 1.038 1.095 1.732
O6–H17 1.117 0.966 -3.527
N7–H18 0.841 1.006 12.993
C9–H19 1.004 1.088 3.686
C9–H20 1.208 1.087 -2.830
C9–H21 1.032 1.087 1.960

COC(=O)C/C(=N/O)C(F)(F)F

Energy above the relaxed shape: 1.628 eV

atom,Fx (eV/Å),Fy (eV/Å),Fz (eV/Å),x (Å),y (Å),z (Å)
C1,2.009,-3.139,-8.080,0.122,-1.783,2.921
O2,-0.342,0.946,-0.953,-0.289,-0.639,2.229
C3,-2.644,8.356,6.468,-0.181,-0.677,0.850
O4,3.092,-7.055,-4.987,0.248,-1.503,0.244
C5,-1.540,-1.332,0.480,-0.589,0.740,0.357
C6,1.087,0.860,-6.375,-0.321,0.827,-1.044
N7,-0.717,-0.043,3.716,-1.245,0.794,-1.998
O8,1.159,0.062,-0.895,-0.922,1.004,-3.281
C9,-1.453,0.718,1.599,1.168,0.992,-1.567
F10,-0.276,0.394,-1.288,1.989,0.941,-0.465
F11,0.228,-0.768,0.958,1.332,2.165,-2.230
F12,0.486,-0.569,-0.332,1.495,0.034,-2.384
H13,-0.165,0.115,0.687,-0.458,-2.626,2.507
H14,-1.095,0.916,1.257,1.163,-2.114,2.557
H15,-0.599,0.859,6.252,-0.044,-1.631,3.850
H16,-0.152,-0.184,0.123,-1.663,0.860,0.484
H17,0.636,-0.021,0.614,-0.157,1.575,0.870
H18,0.285,-0.114,0.753,-1.749,0.971,-3.791

Bond to hydrogen, length, relaxed length, force on H away from its neighbour:
C1–H13 1.104 1.087 -0.259
C1–H14 1.151 1.085 -1.651
C1–H15 0.956 1.085 6.317
C5–H16 1.088 1.088 0.144
C5–H17 1.071 1.090 0.534
O8–H18 0.972 0.960 -0.634

O=CC[C@H](CO)[N+](=O)[O-]

Energy above the relaxed shape: 1.116 eV

atom,Fx (eV/Å),Fy (eV/Å),Fz (eV/Å),x (Å),y (Å),z (Å)
O1,-2.095,0.693,1.813,0.268,1.601,-1.606
C2,5.988,-3.130,-1.371,-0.399,1.751,-0.549
C3,-0.370,2.385,0.149,0.193,0.991,0.690
C4,1.565,-0.417,2.638,0.058,-0.492,0.581
C5,1.493,-3.834,4.790,0.621,-1.087,-0.737
O6,-0.797,2.723,-1.719,1.925,-0.659,-0.915
N7,1.286,-0.555,0.102,-1.360,-0.907,0.721
O8,-1.522,1.704,-0.870,-2.204,-0.167,0.311
O9,-0.078,-1.320,0.618,-1.573,-1.998,1.178
H10,-2.398,1.669,0.099,-1.191,2.387,-0.470
H11,-1.624,-0.186,-0.629,1.306,1.224,0.842
H12,0.318,-0.507,-0.322,-0.329,1.389,1.587
H13,-1.117,0.197,-2.587,0.598,-0.872,1.584
H14,-0.666,1.545,-1.099,0.753,-2.200,-0.427
H15,-1.033,0.415,-2.155,-0.103,-0.971,-1.461
H16,1.051,-1.381,0.542,1.733,0.256,-1.306

Bond to hydrogen, length, relaxed length, force on H away from its neighbour:
C2–H10 1.019 1.098 2.914
C3–H11 1.147 1.091 -1.697
C3–H12 1.112 1.088 -0.591
C4–H13 1.201 1.086 -2.725
C5–H14 1.163 1.087 -1.847
C5–H15 1.030 1.093 2.287
O6–H16 1.013 0.964 -1.655

C=C/C=N/c1cccs1

Energy above the relaxed shape: 7.905 eV

atom,Fx (eV/Å),Fy (eV/Å),Fz (eV/Å),x (Å),y (Å),z (Å)
C1,4.036,-0.911,-0.145,-2.931,1.949,0.914
C2,-1.179,3.570,-3.062,-2.312,0.796,1.297
C3,10.506,-2.460,-1.941,-1.194,0.546,0.574
N4,-0.548,2.776,-1.995,-0.442,-0.623,0.786
C5,-1.727,-3.900,0.516,0.824,-0.726,0.063
C6,3.510,-8.955,12.065,1.297,-0.477,-1.333
C7,6.203,-1.126,-5.763,2.497,-0.916,-1.287
C8,-8.091,3.623,1.694,3.047,-1.880,-0.519
S9,-0.832,1.577,1.555,1.795,-2.211,0.584
H10,-5.051,1.590,2.587,-3.650,2.287,1.465
H11,0.294,-0.198,-0.719,-2.353,2.760,0.508
H12,-1.795,-2.620,2.111,-2.781,-0.043,1.579
H13,-3.682,-1.735,1.617,-0.303,1.392,-0.023
H14,-10.558,12.329,-6.681,0.711,0.105,-1.513
H15,2.428,0.310,-1.334,2.843,-0.750,-2.260
H16,6.487,-3.870,-0.505,3.827,-2.399,-0.530

Bond to hydrogen, length, relaxed length, force on H away from its neighbour:
C1–H10 0.967 1.079 5.786
C1–H11 1.075 1.081 0.280
C2–H12 1.002 1.082 3.629
C3–H13 1.366 1.094 -4.183
C6–H14 0.845 1.080 17.231
C7–H15 1.046 1.078 2.093
C8–H16 0.937 1.076 7.550

CC(=O)N[C@H]1NC(=O)[C@H]1C=O

Energy above the relaxed shape: 0.604 eV

atom,Fx (eV/Å),Fy (eV/Å),Fz (eV/Å),x (Å),y (Å),z (Å)
C1,-0.020,-0.214,2.033,-2.319,-1.864,0.826
C2,0.408,0.227,0.310,-1.388,-0.724,1.105
O3,-0.205,-0.043,0.376,-1.184,-0.272,2.219
N4,-0.138,-1.190,-2.022,-0.732,-0.188,0.048
C5,-1.069,1.422,1.024,0.197,0.853,0.249
N6,-2.041,0.205,-2.041,1.438,0.520,0.990
C7,6.770,1.385,-1.329,2.212,0.947,0.018
O8,-4.470,-0.653,0.239,3.478,1.101,-0.075
C9,-0.655,-0.399,2.450,1.068,1.330,-0.970
C10,-0.830,-2.867,-1.970,1.082,0.601,-2.228
O11,1.460,2.470,1.059,0.375,-0.388,-2.552
H12,-0.171,0.623,-0.441,-2.026,-2.718,1.477
H13,0.169,-0.094,-0.208,-3.322,-1.561,1.144
H14,-0.104,-0.354,-1.413,-2.305,-2.176,-0.173
H15,0.020,0.649,1.005,-0.713,-0.678,-0.869
H16,0.580,-0.810,-0.612,-0.331,1.701,0.777
H17,0.427,-0.396,1.576,1.554,0.260,1.920
H18,0.133,0.006,-0.107,1.022,2.406,-1.113
H19,-0.264,0.032,0.073,1.876,0.924,-2.925

Bond to hydrogen, length, relaxed length, force on H away from its neighbour:
C1–H12 1.113 1.087 -0.781
C1–H13 1.095 1.089 -0.241
C1–H14 1.047 1.087 1.453
N4–H15 1.040 1.008 -1.192
C5–H16 1.130 1.088 -1.165
N6–H17 0.973 1.007 1.664
C9–H18 1.086 1.089 0.014
C10–H19 1.105 1.101 -0.226

NC[C@H](CO)OP(=O)(O)O

Energy above the relaxed shape: 0.219 eV

atom,Fx (eV/Å),Fy (eV/Å),Fz (eV/Å),x (Å),y (Å),z (Å)
N1,-0.847,0.955,1.204,-1.270,0.857,1.415
C2,0.084,-1.726,-0.035,-1.478,0.363,0.075
C3,0.537,1.385,0.135,-0.196,0.264,-0.712
C4,-2.076,-0.181,-0.725,-0.390,-0.227,-2.101
O5,1.238,-0.199,0.895,-0.952,-1.544,-2.165
O6,0.411,-0.024,0.610,0.722,-0.647,-0.123
P7,0.104,-0.210,0.023,1.690,-0.113,1.041
O8,-0.294,-0.175,0.000,2.168,1.252,0.820
O9,-0.238,-0.369,0.142,2.809,-1.212,1.069
O10,-0.944,0.654,-0.152,0.940,-0.455,2.366
H11,1.334,0.170,-0.810,-2.171,0.830,1.957
H12,-0.291,-0.565,0.245,-0.959,1.838,1.366
H13,0.013,0.010,0.045,-1.876,-0.652,0.151
H14,-0.616,0.838,-0.486,-2.191,0.897,-0.505
H15,-0.347,-0.641,-0.048,0.298,1.270,-0.751
H16,1.411,-0.155,-0.604,0.518,-0.163,-2.626
H17,0.086,-0.087,0.361,-1.092,0.409,-2.660
H18,-0.843,0.539,-0.653,-0.321,-2.106,-1.653
H19,0.462,0.193,-0.221,3.619,-0.886,0.694
H20,0.816,-0.412,0.077,0.024,-0.016,2.268

Bond to hydrogen, length, relaxed length, force on H away from its neighbour:
N1–H11 1.052 1.012 -1.564
N1–H12 1.030 1.014 -0.637
C2–H13 1.093 1.088 -0.011
C2–H14 1.063 1.093 1.099
C3–H15 1.121 1.094 -0.726
C4–H16 1.051 1.091 1.512
C4–H17 1.100 1.089 -0.289
O5–H18 0.988 0.961 -1.183
O9–H19 0.950 0.961 0.547
O10–H20 1.020 0.991 -0.917